## Computed conformers (isolated molecules, atoms numbered as in the SMILES, hydrogens last, machine-learned potential, ±0.4 kJ/mol)

### C=Cc1cncc(SC[C@@H]2COCN2)c1

| conformer | shape | ΔE (kJ/mol) |
| --- | --- | --- |
| 1 | C1-C2-C3-C4 -7°; C6-C7-S8-C9 118°; C7-S8-C9-C10 -64°; S8-C9-C10-C11 -62° | 0.00 |
| 2 | C1-C2-C3-C4 12°; C6-C7-S8-C9 95°; C7-S8-C9-C10 58°; S8-C9-C10-C11 166° | 1.45 |
| 3 | C1-C2-C3-C4 6°; C6-C7-S8-C9 147°; C7-S8-C9-C10 105°; S8-C9-C10-C11 66° | 1.82 |
| 4 | C1-C2-C3-C4 -173°; C6-C7-S8-C9 -65°; C7-S8-C9-C10 -62°; S8-C9-C10-C11 -59° | 2.09 |
| 5 | C1-C2-C3-C4 176°; C6-C7-S8-C9 60°; C7-S8-C9-C10 86°; S8-C9-C10-C11 56° | 3.80 |

### CN(/C=C\c1ccc(C#N)cc1)CBr

| conformer | shape | ΔE (kJ/mol) |
| --- | --- | --- |
| 1 | C1-N2-C3-C4 57°; C3-C4-C5-C6 -158°; C1-N2-C13-Br14 69° | 0.00 |
| 2 | C1-N2-C3-C4 166°; C3-C4-C5-C6 -27°; C1-N2-C13-Br14 67° | 2.14 |
| 3 | C1-N2-C3-C4 -169°; C3-C4-C5-C6 31°; C1-N2-C13-Br14 -67° | 2.20 |

### NC[C@@H](O)Cc1cccnn1

| conformer | shape | ΔE (kJ/mol) |
| --- | --- | --- |
| 1 | H12-N1-C2-C3 -85°; N1-C2-C3-O4 -61°; C2-C3-O4-H17 43°; C2-C3-C5-C6 55°; C3-C5-C6-C7 89°; hydrogen bond O4-H···N1 2.29 Å | 0.00 |
| 2 | H12-N1-C2-C3 149°; N1-C2-C3-O4 -43°; C2-C3-O4-H17 30°; C2-C3-C5-C6 -64°; C3-C5-C6-C7 -86°; hydrogen bond O4-H···N1 2.05 Å | 0.38 |
| 3 | H12-N1-C2-C3 -162°; N1-C2-C3-O4 53°; C2-C3-O4-H17 -39°; C2-C3-C5-C6 174°; C3-C5-C6-C7 74°; hydrogen bond O4-H···N1 2.15 Å | 2.22 |
| 4 | H12-N1-C2-C3 -161°; N1-C2-C3-O4 54°; C2-C3-O4-H17 -38°; C2-C3-C5-C6 69°; C3-C5-C6-C7 83°; hydrogen bond O4-H···N1 2.16 Å | 6.47 |
| 5 | H12-N1-C2-C3 -162°; N1-C2-C3-O4 -176°; C2-C3-O4-H17 -54°; C2-C3-C5-C6 -54°; C3-C5-C6-C7 -84° | 7.39 |

### C#C[C@@H]1C[C@@]23OCCCC[C@]2(OCC)O[C@H]3N[C@H]1OCC

| conformer | shape | ΔE (kJ/mol) |
| --- | --- | --- |
| 1 | C10-C11-O12-C13 -59°; C11-O12-C13-C14 -165°; N17-C18-O19-C20 -71°; C18-O19-C20-C21 178° | 0.00 |
| 2 | C10-C11-O12-C13 -70°; C11-O12-C13-C14 -168°; N17-C18-O19-C20 -165°; C18-O19-C20-C21 168° | 0.88 |
| 3 | C10-C11-O12-C13 -60°; C11-O12-C13-C14 -166°; N17-C18-O19-C20 -66°; C18-O19-C20-C21 108° | 5.86 |

### C#C[C@@H]1C[C@]23OCCCC[C@@]2(OCC)O[C@@H]3N[C@@H]1OCC

| conformer | shape | ΔE (kJ/mol) |
| --- | --- | --- |
| 1 | C10-C11-O12-C13 75°; C11-O12-C13-C14 103°; N17-C18-O19-C20 62°; C18-O19-C20-C21 163° | 0.00 |
| 2 | C10-C11-O12-C13 129°; C11-O12-C13-C14 -82°; N17-C18-O19-C20 99°; C18-O19-C20-C21 -69° | 2.27 |
| 3 | C10-C11-O12-C13 81°; C11-O12-C13-C14 112°; N17-C18-O19-C20 127°; C18-O19-C20-C21 -79° | 15.70 |
| 4 | C10-C11-O12-C13 60°; C11-O12-C13-C14 165°; N17-C18-O19-C20 63°; C18-O19-C20-C21 -105° | 18.82 |
| 5 | C10-C11-O12-C13 65°; C11-O12-C13-C14 157°; N17-C18-O19-C20 129°; C18-O19-C20-C21 176° | 28.39 |

### CS(=O)(=O)[C@@H](O)[C@H](O)Cc1cccs1

| conformer | shape | ΔE (kJ/mol) |
| --- | --- | --- |
| 1 | C1-S2-C5-O6 49°; S2-C5-O6-H19 88°; S2-C5-C7-O8 -77°; C5-C7-O8-H21 65°; C5-C7-C9-C10 -64°; hydrogen bond O6-H···O8 2.10 Å; hydrogen bond O8-H···O4 2.05 Å | 0.00 |
| 2 | C1-S2-C5-O6 47°; S2-C5-O6-H19 89°; S2-C5-C7-O8 -79°; C5-C7-O8-H21 70°; C5-C7-C9-C10 -173°; hydrogen bond O6-H···O8 2.06 Å; hydrogen bond O8-H···O4 2.07 Å | 5.02 |
| 3 | C1-S2-C5-O6 47°; S2-C5-O6-H19 89°; S2-C5-C7-O8 -79°; C5-C7-O8-H21 69°; C5-C7-C9-C10 -175°; hydrogen bond O6-H···O8 2.06 Å; hydrogen bond O8-H···O4 2.07 Å | 5.67 |
| 4 | C1-S2-C5-O6 69°; S2-C5-O6-H19 71°; S2-C5-C7-O8 71°; C5-C7-O8-H21 -58°; C5-C7-C9-C10 -64°; hydrogen bond O8-H···O3 2.01 Å | 7.85 |
| 5 | C1-S2-C5-O6 44°; S2-C5-O6-H19 149°; S2-C5-C7-O8 -167°; C5-C7-O8-H21 -82°; C5-C7-C9-C10 67°; hydrogen bond O6-H···O8 2.08 Å | 14.87 |